Conformers, calculated (gas phase, atoms numbered as in the SMILES, hydrogens last, machine-learned potential, ±0.4 kJ/mol)

O=Cc1cccc(/C=N/O)c1OCc1ccccc1:

{"conformer": "1", "shape": "O1-C2-C3-C4 -8°; C6-C7-C8-N9 16°; C8-N9-O10-H25 -180°; C7-C11-O12-C13 81°; C11-O12-C13-C14 70°", "energy_above_the_lowest_kj_per_mol": 0.00}
{"conformer": "2", "shape": "O1-C2-C3-C4 9°; C6-C7-C8-N9 -18°; C8-N9-O10-H25 179°; C7-C11-O12-C13 -100°; C11-O12-C13-C14 66°", "energy_above_the_lowest_kj_per_mol": 0.30}

O=Cc1cccc(CC[C@@H]2CC[C@H](F)C2)c1:

{"conformer": "1", "shape": "O1-C2-C3-C4 -178°; C6-C7-C8-C9 72°; C7-C8-C9-C10 61°; C8-C9-C10-C11 -178°", "energy_above_the_lowest_kj_per_mol": 0.00}
{"conformer": "2", "shape": "O1-C2-C3-C4 179°; C6-C7-C8-C9 -110°; C7-C8-C9-C10 60°; C8-C9-C10-C11 -178°", "energy_above_the_lowest_kj_per_mol": 1.24}
{"conformer": "3", "shape": "O1-C2-C3-C4 0°; C6-C7-C8-C9 108°; C7-C8-C9-C10 -62°; C8-C9-C10-C11 -62°", "energy_above_the_lowest_kj_per_mol": 1.46}
{"conformer": "4", "shape": "O1-C2-C3-C4 -1°; C6-C7-C8-C9 -86°; C7-C8-C9-C10 -178°; C8-C9-C10-C11 -62°", "energy_above_the_lowest_kj_per_mol": 3.06}

O=Cc1cccc(CCCc2[nH]nc3c2O[C@@H](O)NCC3)c1:

{"conformer": "1", "shape": "O1-C2-C3-C4 179°; C6-C7-C8-C9 -122°; C7-C8-C9-C10 56°; C8-C9-C10-C11 55°; C9-C10-C11-N12 -112°", "energy_above_the_lowest_kj_per_mol": 0.00}
{"conformer": "2", "shape": "O1-C2-C3-C4 0°; C6-C7-C8-C9 72°; C7-C8-C9-C10 180°; C8-C9-C10-C11 59°; C9-C10-C11-N12 -140°", "energy_above_the_lowest_kj_per_mol": 0.10}
{"conformer": "3", "shape": "O1-C2-C3-C4 -3°; C6-C7-C8-C9 69°; C7-C8-C9-C10 79°; C8-C9-C10-C11 -61°; C9-C10-C11-N12 117°", "energy_above_the_lowest_kj_per_mol": 0.43}
{"conformer": "4", "shape": "O1-C2-C3-C4 -179°; C6-C7-C8-C9 134°; C7-C8-C9-C10 -70°; C8-C9-C10-C11 63°; C9-C10-C11-N12 71°", "energy_above_the_lowest_kj_per_mol": 1.99}
{"conformer": "5", "shape": "O1-C2-C3-C4 0°; C6-C7-C8-C9 106°; C7-C8-C9-C10 179°; C8-C9-C10-C11 -65°; C9-C10-C11-N12 120°", "energy_above_the_lowest_kj_per_mol": 4.65}